# Computed conformers (isolated molecules, atoms numbered as in the SMILES, hydrogens last, machine-learned potential, ±0.1 kcal/mol)

## O=C(C[N+](=O)[O-])SC[N+](=O)[O-]

| conformer | shape | energy above the lowest (kcal/mol) |
| --- | --- | --- |
| 1 | O1-C2-C3-N4 22°; C2-C3-N4-O5 -103°; O1-C2-S7-C8 8°; C2-S7-C8-N9 84°; S7-C8-N9-O10 161° | 0.00 |
| 2 | O1-C2-C3-N4 168°; C2-C3-N4-O5 69°; O1-C2-S7-C8 -7°; C2-S7-C8-N9 -79°; S7-C8-N9-O10 15° | 0.26 |
| 3 | O1-C2-C3-N4 78°; C2-C3-N4-O5 -160°; O1-C2-S7-C8 0°; C2-S7-C8-N9 83°; S7-C8-N9-O10 -13° | 0.51 |

15
O=C(C[N+](=O)[O-])SC[N+](=O)[O-] conformer 1, 0.00 kcal/mol
O 0.695 -1.024 0.264
C -0.004 -0.094 0.547
C -1.053 -0.125 1.640
N -0.723 -1.213 2.600
O -1.371 -2.241 2.525
O 0.189 -0.985 3.377
S 0.031 1.480 -0.289
C 1.117 1.017 -1.614
N 0.408 0.348 -2.770
O 1.034 0.349 -3.816
O -0.678 -0.160 -2.579
H -2.022 -0.345 1.201
H -1.073 0.809 2.195
H 1.608 1.894 -2.020
H 1.843 0.289 -1.260

15
O=C(C[N+](=O)[O-])SC[N+](=O)[O-] conformer 2, 0.26 kcal/mol
O 0.557 -0.259 1.571
C -0.170 0.263 0.769
C -0.620 1.695 1.016
N -1.272 2.330 -0.160
O -2.368 1.886 -0.475
O -0.673 3.227 -0.724
S -0.759 -0.547 -0.699
C 0.234 -2.010 -0.529
N 1.669 -1.839 -0.979
O 2.109 -0.722 -1.151
O 2.281 -2.886 -1.105
H 0.251 2.286 1.276
H -1.351 1.692 1.820
H 0.298 -2.316 0.511
H -0.184 -2.801 -1.141

15
O=C(C[N+](=O)[O-])SC[N+](=O)[O-] conformer 3, 0.51 kcal/mol
O -1.237 0.585 0.121
C -0.357 -0.008 -0.440
C -0.504 -0.515 -1.862
N -0.323 0.613 -2.833
O -0.780 0.437 -3.947
O 0.290 1.594 -2.451
S 1.208 -0.395 0.292
C 0.915 0.334 1.883
N 0.148 -0.556 2.836
O -0.408 -1.546 2.409
O 0.141 -0.163 3.990
H -1.503 -0.908 -2.017
H 0.243 -1.261 -2.127
H 0.309 1.230 1.778
H 1.858 0.558 2.369

## CSC[C@@H](CO)Cc1ccccc1

| conformer | shape | energy above the lowest (kcal/mol) |
| --- | --- | --- |
| 1 | C1-S2-C3-C4 65°; S2-C3-C4-C5 59°; C3-C4-C5-O6 -77°; C4-C5-O6-H22 61°; C3-C4-C7-C8 62° | 0.00 |
| 2 | C1-S2-C3-C4 64°; S2-C3-C4-C5 57°; C3-C4-C5-O6 -77°; C4-C5-O6-H22 63°; C3-C4-C7-C8 170° | 0.52 |
| 3 | C1-S2-C3-C4 -72°; S2-C3-C4-C5 168°; C3-C4-C5-O6 62°; C4-C5-O6-H22 180°; C3-C4-C7-C8 173° | 0.99 |
| 4 | C1-S2-C3-C4 -68°; S2-C3-C4-C5 174°; C3-C4-C5-O6 180°; C4-C5-O6-H22 65°; C3-C4-C7-C8 -61° | 1.10 |
| 5 | C1-S2-C3-C4 -175°; S2-C3-C4-C5 172°; C3-C4-C5-O6 48°; C4-C5-O6-H22 65°; C3-C4-C7-C8 -65° | 1.25 |

## CC#CC[C@@H](C#N)CC=O

| conformer | shape | energy above the lowest (kcal/mol) |
| --- | --- | --- |
| 1 | C3-C4-C5-C6 -66°; C4-C5-C8-C9 70°; C5-C8-C9-O10 5° | 0.00 |
| 2 | C3-C4-C5-C6 175°; C4-C5-C8-C9 167°; C5-C8-C9-O10 -8° | 0.69 |
| 3 | C3-C4-C5-C6 61°; C4-C5-C8-C9 73°; C5-C8-C9-O10 5° | 1.03 |
| 4 | C3-C4-C5-C6 176°; C4-C5-C8-C9 -64°; C5-C8-C9-O10 2° | 1.32 |
| 5 | C3-C4-C5-C6 -176°; C4-C5-C8-C9 90°; C5-C8-C9-O10 26° | 1.40 |

19
CC#CC[C@@H](C#N)CC=O conformer 1, 0.00 kcal/mol
C -2.912 0.096 -1.796
C -1.699 0.533 -1.111
C -0.705 0.912 -0.543
C 0.501 1.327 0.170
C 0.946 0.299 1.229
C -0.044 0.213 2.307
N -0.826 0.133 3.156
C 1.178 -1.090 0.638
C 2.389 -1.155 -0.250
O 3.165 -0.244 -0.407
H -3.797 0.468 -1.283
H -2.929 0.464 -2.819
H -2.968 -0.991 -1.824
H 0.329 2.285 0.661
H 1.326 1.462 -0.529
H 1.880 0.655 1.664
H 0.304 -1.414 0.067
H 1.318 -1.832 1.429
H 2.547 -2.121 -0.759

19
CC#CC[C@@H](C#N)CC=O conformer 2, 0.69 kcal/mol
C 2.002 2.067 2.196
C 1.200 1.685 1.037
C 0.537 1.388 0.074
C -0.286 0.991 -1.066
C -1.064 -0.305 -0.772
C -1.960 -0.595 -1.896
N -2.626 -0.808 -2.817
C -0.130 -1.485 -0.524
C -0.826 -2.679 0.069
O -1.968 -2.667 0.454
H 3.016 2.323 1.895
H 2.055 1.250 2.913
H 1.566 2.929 2.697
H -0.993 1.784 -1.308
H 0.340 0.843 -1.948
H -1.684 -0.159 0.112
H 0.656 -1.182 0.174
H 0.374 -1.790 -1.444
H -0.211 -3.591 0.156

19
CC#CC[C@@H](C#N)CC=O conformer 3, 1.03 kcal/mol
C -0.127 -2.577 -2.969
C 0.220 -1.705 -1.851
C 0.507 -0.993 -0.922
C 0.799 -0.123 0.213
C -0.463 0.576 0.749
C -1.441 -0.414 1.210
N -2.202 -1.185 1.612
C -0.133 1.536 1.890
C 0.565 2.786 1.427
O 0.761 3.062 0.269
H 0.114 -2.104 -3.919
H -1.192 -2.801 -2.959
H 0.419 -3.516 -2.906
H 1.253 -0.703 1.019
H 1.507 0.649 -0.084
H -0.914 1.139 -0.068
H 0.486 1.049 2.649
H -1.042 1.853 2.409
H 0.884 3.472 2.230

19
CC#CC[C@@H](C#N)CC=O conformer 4, 1.32 kcal/mol
C -1.734 3.103 -0.387
C -0.668 2.110 -0.274
C 0.228 1.310 -0.173
C 1.291 0.313 -0.063
C 0.836 -1.048 -0.625
C 1.942 -2.012 -0.586
N 2.811 -2.774 -0.597
C -0.409 -1.606 0.062
C -0.248 -1.925 1.524
O 0.762 -1.743 2.157
H -1.849 3.648 0.548
H -2.683 2.626 -0.621
H -1.510 3.819 -1.175
H 2.167 0.645 -0.622
H 1.592 0.190 0.975
H 0.589 -0.906 -1.679
H -0.749 -2.516 -0.438
H -1.222 -0.881 -0.031
H -1.145 -2.352 2.006

## C#Cc1ncc(C[C@@H]2C[C@@H](C#N)C[C@@H](NC(C)=O)N2)nc1F

| conformer | shape | energy above the lowest (kcal/mol) |
| --- | --- | --- |
| 1 | C5-C6-C7-C8 83°; C6-C7-C8-C9 -172°; C13-C14-N15-C16 175°; C14-N15-C16-C17 -173°; C7 on C8 equatorial; C11 on C10 axial; N15 on C14 axial; hydrogen bond N19-H···O18 2.23 Å | 0.00 |
| 2 | C5-C6-C7-C8 96°; C6-C7-C8-C9 63°; C13-C14-N15-C16 -175°; C14-N15-C16-C17 -179°; C7 on C8 equatorial; C11 on C10 axial; N15 on C14 axial; hydrogen bond N19-H···O18 2.26 Å | 0.50 |
| 3 | C5-C6-C7-C8 -88°; C6-C7-C8-C9 -65°; C13-C14-N15-C16 -175°; C14-N15-C16-C17 -178°; C7 on C8 equatorial; C11 on C10 axial; N15 on C14 axial; hydrogen bond N19-H···O18 2.28 Å | 0.58 |
| 4 | C5-C6-C7-C8 -124°; C6-C7-C8-C9 -177°; C13-C14-N15-C16 -71°; C14-N15-C16-C17 170°; C7 on C8 equatorial; C11 on C10 axial; N15 on C14 axial | 2.65 |
| 5 | C5-C6-C7-C8 117°; C6-C7-C8-C9 -165°; C13-C14-N15-C16 -75°; C14-N15-C16-C17 171°; C7 on C8 equatorial; C11 on C10 axial; N15 on C14 axial; hydrogen bond N19-H···N20 2.23 Å | 2.80 |

## C#Cc1ncc(C[C@@H]2C[C@@H](C#N)C[C@H](NC(C)=O)N2)nc1F

| conformer | shape | energy above the lowest (kcal/mol) |
| --- | --- | --- |
| 1 | C5-C6-C7-C8 112°; C6-C7-C8-C9 -64°; C13-C14-N15-C16 173°; C14-N15-C16-C17 176°; C7 on C8 equatorial; C11 on C10 axial; N15 on C14 equatorial | 0.00 |
| 2 | C5-C6-C7-C8 119°; C6-C7-C8-C9 -165°; C13-C14-N15-C16 83°; C14-N15-C16-C17 -177°; C7 on C8 equatorial; C11 on C10 axial; N15 on C14 equatorial; hydrogen bond N19-H···N20 2.21 Å | 0.03 |
| 3 | C5-C6-C7-C8 131°; C6-C7-C8-C9 -163°; C13-C14-N15-C16 157°; C14-N15-C16-C17 -15°; C7 on C8 equatorial; C11 on C10 axial; N15 on C14 equatorial; hydrogen bond N19-H···N20 2.20 Å | 1.31 |
| 4 | C5-C6-C7-C8 -129°; C6-C7-C8-C9 51°; C13-C14-N15-C16 70°; C14-N15-C16-C17 169°; C7 on C8 equatorial; C11 on C10 axial; N15 on C14 equatorial; hydrogen bond N19-H···N20 2.27 Å | 1.84 |